Electron affinities of radicals (computed, gas phase, 298.15 K, from a machine-learned potential, ±2 kJ/mol)

radical	anion	electron affinity (kJ/mol)
C[C](CCS)C(C)=O	CC(=O)[C-](C)CCS	156.3
[CH2]C(=O)N1CCOC(CC)C1	[CH2-]C(=O)N1CCOC(CC)C1	171.1
COCNC(=O)[CH]Cl	COCNC(=O)[CH-]Cl	186.9
[CH2]C(=O)C(C)CCS	[CH2-]C(=O)C(C)CCS	204.5
COC(=O)[CH]N=CCS(C)(=O)=O	COC(=O)[CH-]N=CCS(C)(=O)=O	226.0
CC(=O)C(C)CC[S]	CC(=O)C(C)CC[S-]	228.2
[CH2]S(=O)(=O)CC=NCC(=O)OC	[CH2-]S(=O)(=O)CC=NCC(=O)OC	228.7
O=C1CCC([N+](=O)[O-])C[C]1CO	O=C1CCC([N+](=O)[O-])C[C-]1CO	243.9
O=C1[CH]CC([N+](=O)[O-])CC1CO	O=C1[CH-]CC([N+](=O)[O-])CC1CO	258.4
[O]CC1CC([N+](=O)[O-])CCC1=O	O=C1CCC([N+](=O)[O-])CC1C[O-]	261.5
COC(=O)CN=C[CH]S(C)(=O)=O	COC(=O)CN=C[CH-]S(C)(=O)=O	275.9
C#CCC([O])C=CC=O	C#CCC([O-])C=CC=O	279.0
[C]#CC=CCC#CC	[C-]#CC=CCC#CC	300.8
COC[N]C(=O)CCl	COC[N-]C(=O)CCl	310.5
[C]#CCC(O)C=CC=O	[C-]#CCC(O)C=CC=O	348.4
C#C[N]C(=O)c1c(Br)cnnc1C(=C)CCCO	C#C[N-]C(=O)c1c(Br)cnnc1C(=C)CCCO	373.5
[C]#CNC(=O)c1c(Br)cnnc1C(=C)CCCO	[C-]#CNC(=O)c1c(Br)cnnc1C(=C)CCCO	377.6